# Vibrations, calculated (gas phase, harmonic)

## CC#C/C=C\c1cccc(CO)c1, C12H12O

Frequencies (harmonic, cm-1): 12, 15, 27, 60, 123, 142, 165, 206, 258, 294, 310, 345, 385, 406, 427, 478, 505, 570, 646, 672, 707, 734, 763, 815, 829, 918, 932, 943, 984, 992, 998, 1016, 1052, 1057, 1075, 1113, 1140, 1187, 1192, 1208, 1258, 1272, 1323, 1352, 1369, 1419, 1421, 1452, 1481, 1489, 1491, 1513, 1522, 1625, 1650, 1660, 2288, 3022, 3045, 3093, 3118, 3122, 3154, 3173, 3175, 3188, 3202, 3211, 3833
Zero-point energy: 536.1 kJ/mol
Entropy at 298.15 K (vibrations below 60 cm^-1 counted as 60): 481.7 J/(mol K)
Rotational constants (GHz): 0.972, 0.546, 0.356

## NC[C@H](NC(=O)c1ccccc1)[N+](=O)[O-], C9H11N3O3

Frequencies (harmonic, cm-1): 33, 42, 52, 77, 86, 122, 172, 185, 262, 268, 308, 329, 350, 409, 429, 469, 500, 574, 623, 643, 680, 691, 702, 720, 775, 816, 855, 864, 868, 902, 949, 958, 997, 1000, 1014, 1018, 1049, 1098, 1114, 1124, 1175, 1184, 1201, 1242, 1270, 1318, 1331, 1336, 1354, 1386, 1393, 1431, 1482, 1509, 1518, 1542, 1621, 1631, 1653, 1669, 1746, 3044, 3111, 3159, 3182, 3189, 3200, 3209, 3216, 3512, 3594, 3603
Zero-point energy: 539.1 kJ/mol
Entropy at 298.15 K (vibrations below 60 cm^-1 counted as 60): 494.0 J/(mol K)
Rotational constants (GHz): 1.295, 0.332, 0.292

## O=C(Cc1cccs1)[C@H](O)[N+](=O)[O-], C7H7NO4S

Frequencies (harmonic, cm-1): 26, 37, 46, 74, 92, 157, 227, 291, 308, 311, 386, 450, 489, 501, 525, 571, 627, 651, 669, 701, 716, 762, 785, 855, 868, 884, 899, 923, 953, 1060, 1094, 1115, 1179, 1187, 1234, 1285, 1305, 1317, 1354, 1388, 1398, 1454, 1461, 1478, 1579, 1630, 1780, 3065, 3127, 3144, 3214, 3228, 3257, 3702
Zero-point energy: 369.8 kJ/mol
Entropy at 298.15 K (vibrations below 60 cm^-1 counted as 60): 463.9 J/(mol K)
Rotational constants (GHz): 1.334, 0.460, 0.400

## OCC[C@H](CO)CC(F)(F)F, C6H11F3O2

Frequencies (harmonic, cm-1): 27, 54, 78, 132, 181, 212, 228, 251, 269, 318, 370, 393, 423, 483, 542, 551, 628, 648, 682, 789, 846, 868, 913, 937, 1001, 1024, 1062, 1084, 1124, 1144, 1166, 1193, 1207, 1244, 1277, 1291, 1292, 1326, 1347, 1393, 1408, 1414, 1427, 1451, 1474, 1481, 1484, 1516, 1528, 3006, 3023, 3034, 3049, 3075, 3078, 3094, 3096, 3137, 3728, 3864
Zero-point energy: 468.7 kJ/mol
Entropy at 298.15 K (vibrations below 60 cm^-1 counted as 60): 444.0 J/(mol K)
Rotational constants (GHz): 1.929, 0.609, 0.561

## C[C@]12C[C@@H](C(F)(F)F)N[C@@H]1CCCO2, C9H14F3NO

Frequencies (harmonic, cm-1): 55, 64, 122, 179, 188, 222, 272, 284, 299, 332, 352, 365, 438, 461, 477, 523, 526, 549, 590, 607, 644, 686, 749, 789, 847, 866, 888, 902, 937, 950, 986, 989, 1020, 1055, 1090, 1098, 1124, 1141, 1181, 1192, 1199, 1206, 1211, 1240, 1246, 1281, 1309, 1313, 1319, 1333, 1346, 1363, 1381, 1402, 1409, 1414, 1444, 1466, 1485, 1490, 1499, 1508, 1522, 1532, 2959, 3024, 3041, 3050, 3055, 3059, 3079, 3087, 3100, 3113, 3132, 3138, 3143, 3550
Zero-point energy: 613.0 kJ/mol
Entropy at 298.15 K (vibrations below 60 cm^-1 counted as 60): 452.2 J/(mol K)
Rotational constants (GHz): 1.469, 0.429, 0.405

## C=C(C)C#CCC(=O)O, C7H8O2

Frequencies (harmonic, cm-1): 12, 38, 56, 143, 157, 186, 321, 321, 347, 459, 512, 530, 555, 626, 647, 737, 739, 875, 916, 947, 955, 1032, 1072, 1107, 1153, 1237, 1302, 1336, 1409, 1419, 1442, 1454, 1485, 1501, 1672, 1836, 2307, 3044, 3054, 3092, 3113, 3137, 3156, 3253, 3779
Zero-point energy: 349.7 kJ/mol
Entropy at 298.15 K (vibrations below 60 cm^-1 counted as 60): 416.6 J/(mol K)
Rotational constants (GHz): 4.626, 0.644, 0.569